Bond strengths, calculated (isolated molecules, 298.15 K, some bonds left out, ±2 kJ/mol)

CC(=O)c1cc(O)on1:

bond,radicals formed,bond dissociation enthalpy (kJ/mol)
C-C,[CH3] + O=[C]c1cc(O)on1,372
C-C,C[C]=O + Oc1c[c]no1,422
C-O,CC(=O)c1c[c]on1 + [OH],498
C-H,[CH2]C(=O)c1cc(O)on1 + [H],401
C-H,CC(=O)c1[c]c(O)on1 + [H],520
O-H,CC(=O)c1cc([O])on1 + [H],332

CC(=O)c1cc(S)on1:

bond,radicals formed,bond dissociation enthalpy (kJ/mol)
C-C,[CH3] + O=[C]c1cc(S)on1,373
C-S,CC(=O)c1c[c]on1 + [SH],392
C-H,[CH2]C(=O)c1cc(S)on1 + [H],401
S-H,CC(=O)c1cc([S])on1 + [H],331